# Calculated bond lengths and angles (gas phase, atoms numbered as in the SMILES, hydrogens last)

## CS(=O)(=O)CNC(=O)NCCO

bond: length (Å)
C1-S2: 1.762
S2=O3: 1.435
S2=O4: 1.445
S2-C5: 1.824
C5-N6: 1.426
N6-C7: 1.383
C7=O8: 1.224
C7-N9: 1.359
N9-C10: 1.450
C10-C11: 1.522
C11-O12: 1.417
C1-H13: 1.088
C1-H14: 1.086
C1-H15: 1.086
C5-H16: 1.087
C5-H17: 1.087
N6-H18: 1.013
N9-H19: 1.004
C10-H20: 1.092
C10-H21: 1.090
C11-H22: 1.091
C11-H23: 1.090
O12-H24: 0.967

angle: value (degrees)
C1-S2-O3: 108.4
C1-S2-O4: 107.6
C1-S2-C5: 106.3
O3-S2-O4: 119.6
O3-S2-C5: 107.0
O4-S2-C5: 107.1
S2-C5-N6: 113.4
C5-N6-C7: 116.4
N6-C7-O8: 122.0
N6-C7-N9: 115.8
O8-C7-N9: 122.3
C7-N9-C10: 127.6
N9-C10-C11: 114.7
C10-C11-O12: 112.1

## CS(=O)(=O)CNC(=O)NCCl

bond: length (Å)
C1-S2: 1.764
S2=O3: 1.438
S2=O4: 1.432
S2-C5: 1.796
C5-N6: 1.432
N6-C7: 1.374
C7=O8: 1.214
C7-N9: 1.384
N9-C10: 1.416
C10-Cl11: 1.813
C1-H12: 1.088
C1-H13: 1.086
C1-H14: 1.086
C5-H15: 1.086
C5-H16: 1.089
N6-H17: 1.007
N9-H18: 1.006
C10-H19: 1.082
C10-H20: 1.082

angle: value (degrees)
C1-S2-O3: 108.2
C1-S2-O4: 108.9
C1-S2-C5: 104.8
O3-S2-O4: 120.4
O3-S2-C5: 106.2
O4-S2-C5: 107.1
S2-C5-N6: 111.9
C5-N6-C7: 118.7
N6-C7-O8: 123.1
N6-C7-N9: 114.3
O8-C7-N9: 122.5
C7-N9-C10: 117.8
N9-C10-Cl11: 112.6

## CS(=O)(=O)CNC(=O)NCN

bond: length (Å)
C1-S2: 1.764
S2=O3: 1.434
S2=O4: 1.437
S2-C5: 1.796
C5-N6: 1.427
N6-C7: 1.371
C7=O8: 1.220
C7-N9: 1.379
N9-C10: 1.447
C10-N11: 1.456
C1-H12: 1.085
C1-H13: 1.085
C1-H14: 1.088
C5-H15: 1.089
C5-H16: 1.087
N6-H17: 1.015
N9-H18: 1.005
C10-H19: 1.093
C10-H20: 1.092
N11-H21: 1.011
N11-H22: 1.011

angle: value (degrees)
C1-S2-O3: 108.7
C1-S2-O4: 108.2
C1-S2-C5: 104.7
O3-S2-O4: 120.2
O3-S2-C5: 106.8
O4-S2-C5: 107.2
S2-C5-N6: 113.2
C5-N6-C7: 119.1
N6-C7-O8: 123.7
N6-C7-N9: 114.3
O8-C7-N9: 122.0
C7-N9-C10: 123.7
N9-C10-N11: 109.9

## CS(=O)(=O)CNC(=O)NCS

bond: length (Å)
C1-S2: 1.763
S2=O3: 1.433
S2=O4: 1.438
S2-C5: 1.794
C5-N6: 1.430
N6-C7: 1.378
C7=O8: 1.219
C7-N9: 1.374
N9-C10: 1.441
C10-S11: 1.820
C1-H12: 1.086
C1-H13: 1.086
C1-H14: 1.088
C5-H15: 1.086
C5-H16: 1.089
N6-H17: 1.008
N9-H18: 1.007
C10-H19: 1.084
C10-H20: 1.086
S11-H21: 1.338

angle: value (degrees)
C1-S2-O3: 108.9
C1-S2-O4: 108.3
C1-S2-C5: 104.6
O3-S2-O4: 120.4
O3-S2-C5: 107.1
O4-S2-C5: 106.5
S2-C5-N6: 112.5
C5-N6-C7: 119.1
N6-C7-O8: 122.9
N6-C7-N9: 114.1
O8-C7-N9: 122.9
C7-N9-C10: 117.3
N9-C10-S11: 115.1

## CSCNC(=O)NCC(C)C

bond: length (Å)
C1-S2: 1.802
S2-C3: 1.809
C3-N4: 1.441
N4-C5: 1.382
C5=O6: 1.219
C5-N7: 1.371
N7-C8: 1.452
C8-C9: 1.527
C9-C10: 1.522
C9-C11: 1.522
C1-H12: 1.087
C1-H13: 1.087
C1-H14: 1.087
C3-H15: 1.086
C3-H16: 1.088
N4-H17: 1.007
N7-H18: 1.005
C8-H19: 1.092
C8-H20: 1.088
C9-H21: 1.092
C10-H22: 1.089
C10-H23: 1.092
C10-H24: 1.090
C11-H25: 1.093
C11-H26: 1.090
C11-H27: 1.090

angle: value (degrees)
C1-S2-C3: 99.7
S2-C3-N4: 114.7
C3-N4-C5: 119.1
N4-C5-O6: 123.1
N4-C5-N7: 113.9
O6-C5-N7: 123.0
C5-N7-C8: 119.2
N7-C8-C9: 114.8
C8-C9-C10: 109.1
C8-C9-C11: 111.5
C10-C9-C11: 110.9

## CSCNC(=O)NCCl

bond: length (Å)
C1-S2: 1.801
S2-C3: 1.805
C3-N4: 1.446
N4-C5: 1.371
C5=O6: 1.215
C5-N7: 1.388
N7-C8: 1.403
C8-Cl9: 1.832
C1-H10: 1.088
C1-H11: 1.087
C1-H12: 1.087
C3-H13: 1.088
C3-H14: 1.086
N4-H15: 1.009
N7-H16: 1.005
C8-H17: 1.084
C8-H18: 1.082

angle: value (degrees)
C1-S2-C3: 99.5
S2-C3-N4: 113.8
C3-N4-C5: 118.7
N4-C5-O6: 124.5
N4-C5-N7: 114.9
O6-C5-N7: 120.6
C5-N7-C8: 125.5
N7-C8-Cl9: 114.2